## Bond lengths and angles, computed (isolated molecules, atoms numbered as in the SMILES, hydrogens last)

### C#CC(=N)CCl

bond: length (Å)
C1#C2: 1.206
C2-C3: 1.441
C3=N4: 1.271
C3-C5: 1.515
C5-Cl6: 1.770

angle: value (degrees)
C1-C2-C3: 175.6
C2-C3-N4: 120.3
C2-C3-C5: 112.3
N4-C3-C5: 127.4
C3-C5-Cl6: 112.9

### c1cnc(CS[C@@H]2COC[C@]34CNCS[C@@H]3C[C@@H]24)nn1

bond: length (Å)
C1:C2: 1.396
C2:N3: 1.320
N3:C4: 1.344
C4-C5: 1.492
C5-S6: 1.817
S6-C7: 1.807
C7-C8: 1.552
C8-O9: 1.428
O9-C10: 1.438
C10-C11: 1.524
C11-C12: 1.536
C12-N13: 1.478
N13-C14: 1.443
C14-S15: 1.879
S15-C16: 1.796
C16-C17: 1.557
C17-C18: 1.555
C4:N19: 1.334
N19:N20: 1.333
N20:C1: 1.325
C18-C7: 1.507
C16-C11: 1.545
C18-C11: 1.548

angle: value (degrees)
C2-C1-N20: 121.6
C1-C2-N3: 120.9
C2-N3-C4: 114.7
N3-C4-C5: 117.9
N3-C4-N19: 126.0
C5-C4-N19: 116.1
C4-C5-S6: 111.3
C5-S6-C7: 101.9
S6-C7-C8: 112.1
S6-C7-C18: 110.6
C8-C7-C18: 100.6
C7-C8-O9: 115.4
C8-O9-C10: 118.5
O9-C10-C11: 103.7